## Calculated bonds broken and formed (gas phase, 298.15 K, bond dissociation enthalpies in kJ/mol, ±2 kJ/mol)

FCCC=S + ClCl (chlorine) -> FCCl + S=CCCl
Broken: C-C in FCCC=S 298.7, Cl-Cl in ClCl (chlorine) 242.0
Formed: C-Cl in FCCl 355.1, C-Cl in S=CCCl 261.8
ΔH = 540.7 - 616.9 = -76.2 kJ/mol

COC(=O)CC(N)CCO + CCl (chloromethane) -> CO (methanol) + COC(=O)CC(N)CCCl
Broken: O-C in COC(=O)CC(N)CCO 402.3, C-Cl in CCl (chloromethane) 349.7
Formed: O-C in CO (methanol) 384.1, C-Cl in COC(=O)CC(N)CCCl 349.6
ΔH = 752.0 - 733.7 = 18.3 kJ/mol